Calculated tautomers (gas phase, 298.15 K, ±1.2 to 3 kJ/mol)

tautomer A: tautomer B; ΔH (A to B) (kJ/mol); ΔG (A to B) (kJ/mol)
C=C(O)NCC=Cc1cccc(S(C)(=O)=O)c1: CC(=O)NCC=Cc1cccc(S(C)(=O)=O)c1; -113; -109
CC(O)=NCC=Cc1cccc(S(C)(=O)=O)c1: CC(=O)NCC=Cc1cccc(S(C)(=O)=O)c1; -63; -57
COCNC(O)=CC(F)(F)F: COCNC(=O)CC(F)(F)F; -84; -83
COCN=C(O)CC(F)(F)F: COCNC(=O)CC(F)(F)F; -50; -51
O=[N+]([O-])c1nc[nH]n1: O=[N+]([O-])c1nnc[nH]1; 21; 21
O=[N+]([O-])C1N=CN=N1: O=[N+]([O-])c1nnc[nH]1; -99; -97
O=[N+]([O-])c1ncn[nH]1: O=[N+]([O-])c1nnc[nH]1; 23; 23
[O-][N+](O)=C1N=CN=N1: O=[N+]([O-])c1nnc[nH]1; -81; -83
N=C(O)C=CO: NC(=O)CC=O; -58; -62
NC(=O)C=CO: NC(=O)CC=O; 11; 10
N=C(O)CC=O: NC(=O)CC=O; -54; -55
NC(O)=CC=O: NC(=O)CC=O; -11; -15
N=C(O)c1cnc[nH]1: NC(=O)c1c[nH]cn1; -61; -62
N=C(O)C1C=NC=N1: NC(=O)c1c[nH]cn1; -144; -145
NC(O)=C1C=NC=N1: NC(=O)c1c[nH]cn1; -88; -89
NC(=O)C1C=NC=N1: NC(=O)c1c[nH]cn1; -87; -87
[N-]=[NH+]N=C(O)C=CC=Cc1ccccc1: [N-]=[N+]=NC(=O)CC=CCc1ccccc1; -181; -183
[N-]=[N+]=NC(O)=CC=CCc1ccccc1: [N-]=[N+]=NC(=O)CC=CCc1ccccc1; -64; -64